Enthalpies of isomers, calculated (isolated molecules, 298.15 K)

C12H9NO3S (±0.012 eV)

{"isomer": "O=C1NC(=O)[C@H](c2ccco2)[C@@H]1c1cccs1", "enthalpy_above_the_lowest_of_these_ev": 0.021}
{"isomer": "O=C1NC(=O)[C@H](c2cccs2)[C@H]1c1ccco1", "enthalpy_above_the_lowest_of_these_ev": 0.000}

C7H16N2O (±0.009 eV)

{"isomer": "CC(C)(C)[C@H]1OCN[C@H]1N", "enthalpy_above_the_lowest_of_these_ev": 0.133}
{"isomer": "CC(C)(C)[C@H]1OCN[C@@H]1N", "enthalpy_above_the_lowest_of_these_ev": 0.000}

C16H29N3O2 (±0.013 eV)

{"isomer": "O=C(N[C@@H]1CCCO1)N[C@H]1CCC[C@@H]2CCNCCC[C@H]21", "enthalpy_above_the_lowest_of_these_ev": 0.104}
{"isomer": "O=C(N[C@H]1CCCO1)N[C@H]1CCC[C@@H]2CCNCCC[C@@H]21", "enthalpy_above_the_lowest_of_these_ev": 0.000}
{"isomer": "O=C(N[C@H]1CCCO1)N[C@H]1CCC[C@H]2CCNCCC[C@H]21", "enthalpy_above_the_lowest_of_these_ev": 0.170}
{"isomer": "O=C(N[C@@H]1CCCO1)N[C@H]1CCC[C@H]2CCNCCC[C@@H]21", "enthalpy_above_the_lowest_of_these_ev": 0.217}

C8H17FN2 (±0.02 eV)

{"isomer": "CC(C)N(N)[C@H]1CCC[C@@H]1F", "enthalpy_above_the_lowest_of_these_ev": 0.000}
{"isomer": "CC(C)(C)N1CCN(F)CC1", "enthalpy_above_the_lowest_of_these_ev": 1.114}

C6H8O4S (±0.009 eV)

{"isomer": "O=C(O)CCC(=O)/C=C(/O)S", "enthalpy_above_the_lowest_of_these_ev": 0.278}
{"isomer": "O=C(O)CCC(=O)/C=C(\\O)S", "enthalpy_above_the_lowest_of_these_ev": 0.000}

C14H18O2 (±0.011 eV)

{"isomer": "COC(=O)[C@H]1CCCC[C@H]1c1ccccc1", "enthalpy_above_the_lowest_of_these_ev": 0.085}
{"isomer": "COC(=O)[C@H]1CCCC[C@@H]1c1ccccc1", "enthalpy_above_the_lowest_of_these_ev": 0.000}

C13H15F3O4 (±0.013 eV)

{"isomer": "C#C[C@H]1[C@H](CC(=O)[C@]2(C)CO[C@H]2O)[C@@]1(C)OC(F)(F)F", "enthalpy_above_the_lowest_of_these_ev": 0.133}
{"isomer": "C#C[C@H]1[C@H](CC(=O)[C@]2(C)CO[C@H]2O)[C@]1(C)OC(F)(F)F", "enthalpy_above_the_lowest_of_these_ev": 0.056}
{"isomer": "C#C[C@H]1[C@H](CC(=O)[C@]2(C)CO[C@@H]2O)[C@@]1(C)OC(F)(F)F", "enthalpy_above_the_lowest_of_these_ev": 0.118}
{"isomer": "C#C[C@H]1[C@H](CC(=O)[C@]2(C)CO[C@@H]2O)[C@]1(C)OC(F)(F)F", "enthalpy_above_the_lowest_of_these_ev": 0.000}

C2H5BN2O5 (±0.009 eV)

{"isomer": "O=[N+]([O-])C/C(=N/O)B(O)O", "enthalpy_above_the_lowest_of_these_ev": 0.000}
{"isomer": "O=[N+]([O-])C/C(=N\\O)B(O)O", "enthalpy_above_the_lowest_of_these_ev": 0.016}